Acidities of CS(=O)C=CC=CO, computed (isolated molecules, 298.15 K, ±1.9 kJ/mol)

ion formed,atom,deprotonation enthalpy (kJ/mol)
CS(=O)C=CC=C[O-],O,1379.9
[CH2-]S(=O)C=CC=CO,C,1546.1